Calculated positions (Å) and forces (eV/Å, ±0.009), distorted molecules. Atoms in the order of the SMILES, hydrogens last

CC(=O)NC(=O)[C@H]1CO1

Energy above the relaxed shape: 0.34 eV

C1: at (-1.78, 1.21, 1.48); force (-1.95, -2.30, 1.04)
C2: at (-1.08, -0.14, 1.47); force (-1.63, -0.02, 2.88)
O3: at (-1.20, -0.92, 2.44); force (0.63, 1.06, -2.24)
N4: at (-0.32, -0.45, 0.38); force (0.80, -2.20, 1.03)
C5: at (-0.05, 0.28, -0.73); force (0.03, -0.92, -0.87)
O6: at (-0.58, 1.31, -1.07); force (0.10, 0.50, 0.10)
C7: at (0.92, -0.44, -1.63); force (0.47, 0.52, -1.06)
C8: at (2.30, -0.74, -1.21); force (-0.50, 0.67, 1.75)
O9: at (1.32, -1.77, -1.32); force (0.07, 0.07, 0.00)
H10: at (-2.37, 1.28, 2.43); force (0.71, -0.08, -0.73)
H11: at (-1.09, 1.95, 1.39); force (1.59, 2.04, -0.23)
H12: at (-2.47, 1.26, 0.65); force (-0.04, 0.10, -0.28)
H13: at (0.10, -1.41, 0.47); force (-0.32, 1.36, -0.46)
H14: at (0.75, -0.22, -2.69); force (-0.06, -0.19, 0.37)
H15: at (3.12, -0.71, -1.90); force (0.14, -0.22, -0.43)
H16: at (2.54, -0.45, -0.16); force (-0.03, -0.39, -0.85)

Cl[C@H](Cc1ccncc1)c1ccncc1

Energy above the relaxed shape: 4.61 eV

Cl1: at (-3.06, -0.35, 1.88); force (-0.60, -0.81, 0.76)
C2: at (-1.50, -0.03, 1.23); force (1.27, 6.87, -1.50)
C3: at (-1.83, 0.74, -0.28); force (3.98, -2.03, 2.59)
C4: at (-0.42, 1.25, -0.77); force (-9.71, 5.94, 7.82)
C5: at (-0.02, 2.56, -0.49); force (0.18, 2.42, 1.66)
C6: at (1.16, 3.09, -1.06); force (-4.40, -8.07, -0.42)
N7: at (1.86, 2.29, -1.86); force (0.89, -0.64, -1.05)
C8: at (1.38, 1.07, -2.13); force (0.59, -0.41, -2.42)
C9: at (0.14, 0.59, -1.60); force (8.39, -9.78, -10.61)
C10: at (-0.47, -1.02, 1.06); force (-2.36, -1.21, 0.74)
C11: at (0.77, -0.86, 1.54); force (4.27, -1.85, -0.25)
C12: at (1.75, -1.87, 1.33); force (-0.65, -2.48, -2.69)
N13: at (1.37, -3.08, 0.68); force (-0.13, 1.65, 2.37)
C14: at (0.02, -3.29, 0.55); force (2.28, 0.78, -1.82)
C15: at (-0.86, -2.24, 0.58); force (-2.21, -1.29, 0.01)
H16: at (-0.96, 0.92, 1.84); force (-1.75, -2.49, -1.20)
H17: at (-2.41, 1.56, -0.01); force (-1.52, 1.19, 0.12)
H18: at (-2.27, -0.06, -0.88); force (-0.03, 0.55, -0.26)
H19: at (-0.63, 3.19, 0.25); force (0.95, -1.01, -1.27)
H20: at (1.46, 3.95, -0.77); force (2.56, 6.33, 1.49)
H21: at (1.90, 0.44, -3.03); force (-0.99, 1.63, 2.60)
H22: at (-0.08, -0.52, -2.03); force (-0.04, 2.80, 1.42)
H23: at (1.23, -0.01, 1.89); force (-0.06, 2.12, 0.97)
H24: at (2.89, -1.79, 1.36); force (-2.05, 0.30, 0.45)
H25: at (-0.20, -4.19, 0.01); force (-0.35, -0.55, 0.35)
H26: at (-1.96, -2.38, 0.35); force (1.50, 0.04, 0.14)

CC(=O)O[C@H](C)CCl

Energy above the relaxed shape: 1.20 eV

C1: at (2.32, -0.83, -1.25); force (-0.26, 4.78, 2.74)
C2: at (0.85, -0.42, -1.23); force (5.52, -0.33, 2.93)
O3: at (0.08, -0.67, -2.04); force (-3.81, -0.94, -3.69)
O4: at (0.64, 0.18, -0.07); force (-0.99, 0.17, 1.55)
C5: at (-0.72, 0.40, 0.22); force (-1.53, 5.04, -1.95)
C6: at (-0.80, 1.59, 1.25); force (2.58, -1.34, -0.64)
C7: at (-1.57, -0.74, 0.52); force (-2.57, 0.40, 2.43)
Cl8: at (-1.12, -1.49, 2.09); force (0.15, -0.34, 0.01)
H9: at (2.58, -1.46, -0.44); force (0.06, -0.62, 1.12)
H10: at (2.50, -1.27, -2.09); force (1.08, -2.40, -4.57)
H11: at (2.99, 0.12, -1.18); force (-1.21, -1.61, -0.01)
H12: at (-1.21, 0.84, -0.75); force (0.86, -0.84, 1.45)
H13: at (-0.24, 2.48, 0.92); force (0.03, -0.65, -0.23)
H14: at (-0.31, 1.21, 2.15); force (-0.28, 0.33, 0.19)
H15: at (-1.76, 1.94, 1.44); force (-1.86, 0.05, 0.38)
H16: at (-2.68, -0.39, 0.71); force (2.24, -0.56, -0.75)
H17: at (-1.53, -1.48, -0.23); force (-0.01, -1.13, -0.95)

FC1=C[C@H]1Cl

Energy above the relaxed shape: 0.22 eV

F1: at (-0.13, 2.10, 0.48); force (0.01, -0.15, 0.03)
C2: at (-0.09, 0.80, 0.35); force (0.12, 0.17, -0.57)
C3: at (-0.49, -0.36, 0.74); force (0.03, -0.31, -0.34)
C4: at (0.46, -0.28, -0.44); force (-0.80, 0.03, -0.65)
Cl5: at (-0.22, -0.62, -2.26); force (0.71, 0.36, 1.93)
H6: at (-1.07, -1.03, 1.34); force (0.01, 0.00, 0.02)
H7: at (1.48, -0.62, -0.38); force (-0.08, -0.10, -0.41)

N#CCc1cc(N)no1

Energy above the relaxed shape: 5.69 eV

N1: at (2.23, -0.89, 2.57); force (2.20, 4.84, 25.81)
C2: at (2.17, -1.09, 1.57); force (-3.66, -4.77, -27.90)
C3: at (1.75, -1.26, 0.06); force (0.80, 15.80, 4.35)
C4: at (0.38, -0.33, -0.26); force (8.97, -6.71, -1.09)
C5: at (-0.44, 0.37, 0.41); force (1.08, -0.07, 4.95)
C6: at (-1.26, 0.68, -0.58); force (-7.48, 6.48, 3.25)
N7: at (-2.40, 1.48, -0.43); force (1.52, -5.07, 0.17)
N8: at (-0.92, 0.29, -1.67); force (-5.22, 1.89, -8.63)
O9: at (0.10, -0.39, -1.58); force (5.93, -3.80, 1.82)
H10: at (1.74, -2.13, -0.05); force (-1.10, -12.93, -2.44)
H11: at (2.66, -0.80, -0.43); force (-1.19, -0.46, -0.20)
H12: at (-0.40, 0.49, 1.47); force (-0.36, 0.33, 0.28)
H13: at (-2.86, 1.67, -1.22); force (-1.98, 0.63, -3.88)
H14: at (-2.42, 2.20, 0.13); force (0.50, 3.84, 3.51)

FC[C@H]1O[C@@H]1c1ccc(Cl)cc1

Energy above the relaxed shape: 0.25 eV

F1: at (-0.39, 1.75, -3.45); force (0.39, 0.57, 0.00)
C2: at (-0.95, 0.51, -3.27); force (-0.84, 0.88, -0.21)
C3: at (-1.01, 0.23, -1.81); force (-1.62, 0.73, 0.87)
O4: at (-1.23, -1.14, -1.48); force (-0.29, -0.05, -0.33)
C5: at (0.01, -0.55, -1.12); force (-0.26, 0.24, 0.12)
C6: at (0.24, -0.37, 0.31); force (1.86, 0.36, 1.35)
C7: at (1.57, -0.13, 0.77); force (-0.36, -0.14, -0.75)
C8: at (1.83, 0.07, 2.14); force (0.43, 0.05, -1.47)
C9: at (0.80, 0.01, 3.03); force (-0.69, 0.15, 1.22)
Cl10: at (1.12, 0.27, 4.74); force (-0.09, -0.09, -0.61)
C11: at (-0.51, -0.22, 2.62); force (1.24, -0.09, -2.17)
C12: at (-0.77, -0.42, 1.25); force (-0.04, -0.11, 0.38)
H13: at (-0.33, -0.19, -3.76); force (0.63, -0.97, -0.58)
H14: at (-1.93, 0.56, -3.75); force (0.15, -0.37, 0.36)
H15: at (-1.63, 0.96, -1.22); force (0.77, -0.77, -0.53)
H16: at (0.83, -0.85, -1.73); force (0.63, -0.34, -0.23)
H17: at (2.37, -0.10, 0.01); force (-0.46, 0.04, 0.80)
H18: at (2.83, 0.30, 2.45); force (0.19, -0.08, 0.19)
H19: at (-1.29, -0.25, 3.30); force (-1.36, -0.09, 1.34)
H20: at (-1.75, -0.66, 0.88); force (-0.30, 0.08, 0.25)